Calculated reaction thermochemistry (isolated molecules, 298.15 K, from a machine-learned potential, ±0.6 kcal/mol)

reaction,type,reaction enthalpy (kcal/mol),Gibbs energy of reaction (kcal/mol)
CCC(C)C(C)=O + hydroxylamine (NO) ⇌ CCC(C)C(C)=NO + water (O),oxime formation,-11.1,-9.6
CCC(C)C(C)=O + methanol (CO) ⇌ CCC(C)C(C)(O)OC,addition of methanol to the carbonyl group,-6.9,6.7
CCC(C)C(C)=O + hydrogen ([H][H]) ⇌ CCC(C)C(C)O,hydrogenation of the C=O bond,-12.4,-3.3
CCC(C)C(C)=O + chlorine (ClCl) ⇌ CCC(C)C(=O)CCl + hydrogen chloride (Cl),chlorination of a saturated carbon,-24.9,-24.3
CCC(C)C(C)=O + hydrogen cyanide (C#N) ⇌ CCC(C)C(C)(O)C#N,addition of hydrogen cyanide to the carbonyl group,-10.1,1.4
CCC(C)C(C)=O + methane (C) ⇌ acetaldehyde (CC=O) + CCC(C)C,exchange of groups with methane,9.4,7.5
CCC(C)C(C)=O + water (O) ⇌ CCC(C)C(C)(O)O,hydration of the carbonyl group,-4.3,7.7
CCC(C)C(C)=O + chlorine (ClCl) ⇌ CC(=O)C(C)CCCl + hydrogen chloride (Cl),chlorination of a saturated carbon,-29.7,-29.1